# Bonds broken and formed, calculated (isolated molecules, 298.15 K, bond dissociation enthalpies in kJ/mol, ±2 kJ/mol)

NCCC(=O)CCl + O (water) → NO (hydroxylamine) + CCC(=O)CCl: ΔH 168.2 kJ/mol
  broken: N-C in NCCC(=O)CCl 363.7, O-H in O (water) 496.4
  formed: N-O in NO (hydroxylamine) 265.9, C-H in CCC(=O)CCl 426.0

NCCC(=O)CF + CCl (chloromethane) → CCC(=O)CF + NCCl: ΔH -24.0 kJ/mol
  broken: C-C in NCCC(=O)CF 320.3, C-Cl in CCl (chloromethane) 349.7
  formed: C-C in CCC(=O)CF 351.2, C-Cl in NCCl 342.8